# Conformers (computed, gas phase, atoms numbered as in the SMILES, hydrogens last, machine-learned potential, ±0.4 kJ/mol)

## C=C[C@H](N/C=C\[C@@H]1CO1)C1CCC1

conformer	shape	relative energy (kJ/mol)
1	C1-C2-C3-N4 6°; C2-C3-N4-C5 79°; C3-N4-C5-C6 -156°; C5-C6-C7-C8 95°; C2-C3-C10-C11 -179°; hydrogen bond N4-H···O9 2.07 Å	0.0
2	C1-C2-C3-N4 -121°; C2-C3-N4-C5 67°; C3-N4-C5-C6 -156°; C5-C6-C7-C8 86°; C2-C3-C10-C11 -171°; hydrogen bond N4-H···O9 2.06 Å	1.4
3	C1-C2-C3-N4 -122°; C2-C3-N4-C5 -69°; C3-N4-C5-C6 154°; C5-C6-C7-C8 53°; C2-C3-C10-C11 -71°; hydrogen bond N4-H···O9 2.06 Å	4.4
4	C1-C2-C3-N4 -122°; C2-C3-N4-C5 62°; C3-N4-C5-C6 -157°; C5-C6-C7-C8 82°; C2-C3-C10-C11 57°; hydrogen bond N4-H···O9 2.05 Å	4.8
5	C1-C2-C3-N4 -124°; C2-C3-N4-C5 172°; C3-N4-C5-C6 -156°; C5-C6-C7-C8 79°; C2-C3-C10-C11 -52°; hydrogen bond N4-H···O9 2.06 Å	11.1

## C[Si](C)(C)CSSCC(F)F

conformer	shape	relative energy (kJ/mol)
1	C1-Si2-C5-S6 -61°; Si2-C5-S6-S7 -179°; C5-S6-S7-C8 -84°; S6-S7-C8-C9 -73°; S7-C8-C9-F10 173°	0.0
2	C1-Si2-C5-S6 177°; Si2-C5-S6-S7 177°; C5-S6-S7-C8 -94°; S6-S7-C8-C9 86°; S7-C8-C9-F10 171°	0.5
3	C1-Si2-C5-S6 -59°; Si2-C5-S6-S7 -178°; C5-S6-S7-C8 96°; S6-S7-C8-C9 -62°; S7-C8-C9-F10 -179°	1.8
4	C1-Si2-C5-S6 58°; Si2-C5-S6-S7 -85°; C5-S6-S7-C8 -86°; S6-S7-C8-C9 -73°; S7-C8-C9-F10 174°	4.4
5	C1-Si2-C5-S6 -58°; Si2-C5-S6-S7 -177°; C5-S6-S7-C8 -87°; S6-S7-C8-C9 -83°; S7-C8-C9-F10 71°	4.6